A molecule relaxed and distorted: computed positions (Å); atoms in the order of the SMILES, hydrogens last

# N#Cc1ccc(C#CCc2ccncc2)cc1

Relaxed:
{"atoms": ["N", "C", "C", "C", "C", "C", "C", "C", "C", "C", "C", "C", "N", "C", "C", "C", "C", "H", "H", "H", "H", "H", "H", "H", "H", "H", "H"],
 "positions": [[2.27, -2.55, 6.22], [2.01, -2.23, 5.14], [1.69, -1.84, 3.8], [0.7, -0.88, 3.57], [0.39, -0.5, 2.28], [1.06, -1.08, 1.19], [0.74, -0.69, -0.15], [0.47, -0.37, -1.28], [0.11, 0.05, -2.63], [-0.98, 1.09, -2.62], [-2.32, 0.73, -2.67], [-3.29, 1.73, -2.64], [-3.02, 3.03, -2.57], [-1.72, 3.37, -2.53], [-0.68, 2.45, -2.55], [2.05, -2.05, 1.43], [2.36, -2.42, 2.72], [0.19, -0.43, 4.41], [-0.37, 0.24, 2.09], [1.0, 0.45, -3.13], [-0.21, -0.82, -3.2], [-2.61, -0.31, -2.73], [-4.34, 1.47, -2.68], [-1.51, 4.43, -2.47], [0.34, 2.79, -2.51], [2.56, -2.49, 0.59], [3.12, -3.17, 2.91]]}

0.50 eV higher:
{"atoms": ["N", "C", "C", "C", "C", "C", "C", "C", "C", "C", "C", "C", "N", "C", "C", "C", "C", "H", "H", "H", "H", "H", "H", "H", "H", "H", "H"],
 "positions": [[2.28, -2.56, 6.25], [2.0, -2.19, 5.15], [1.69, -1.83, 3.79], [0.7, -0.91, 3.56], [0.4, -0.51, 2.28], [1.08, -1.06, 1.19], [0.74, -0.7, -0.16], [0.44, -0.35, -1.27], [0.11, 0.06, -2.65], [-0.99, 1.07, -2.61], [-2.32, 0.73, -2.68], [-3.32, 1.71, -2.63], [-3.03, 3.03, -2.6], [-1.71, 3.37, -2.56], [-0.68, 2.47, -2.54], [2.03, -2.03, 1.46], [2.37, -2.44, 2.71], [0.2, -0.41, 4.44], [-0.37, 0.27, 2.1], [1.01, 0.47, -3.14], [-0.24, -0.84, -3.17], [-2.66, -0.31, -2.74], [-4.33, 1.48, -2.68], [-1.52, 4.42, -2.48], [0.3, 2.81, -2.54], [2.57, -2.51, 0.58], [3.09, -3.18, 2.92]]}